## Calculated isomers (gas phase, 298.15 K, from a machine-learned potential, ±1.1 kJ/mol)

### C13H13NO2

| isomer | relative enthalpy (kJ/mol) |
| --- | --- |
| CC#CCC(=O)/N=C/c1ccc(OC)cc1 | 0.0 |
| CC#CCC(=O)/N=C\c1ccc(OC)cc1 | 7.9 |

### C4H4F5N

| isomer | relative enthalpy (kJ/mol) |
| --- | --- |
| FC(F)[C@@H]1C[N@@]1C(F)(F)F | 0.0 |
| FC(F)[C@@H]1C[N@]1C(F)(F)F | 16.6 |

### C9H15F3O

| isomer | relative enthalpy (kJ/mol) |
| --- | --- |
| OCC[C@@H]1CCC[C@H](C(F)(F)F)C1 | 0.0 |
| OCC[C@@H]1CCC[C@@H](C(F)(F)F)C1 | 7.2 |

### C7H13NO3S

| isomer | relative enthalpy (kJ/mol) |
| --- | --- |
| C[S@@](=O)[C@H]1CC[C@H]([N+](=O)[O-])CC1 | 0.0 |
| C[S@@](=O)[C@H]1CC[C@@H]([N+](=O)[O-])CC1 | 2.0 |

### C6H11BrS

| isomer | relative enthalpy (kJ/mol) |
| --- | --- |
| CC(C)(C)CC(=S)Br | 0.0 |
| C=C(C)[C@@H](Br)CSC | 15.2 |
| C=CC[C@@H](Br)CCS | 18.9 |
| C=CC[C@@H](Br)CSC | 27.0 |
| C=CCC[C@@H](Br)SC | 28.4 |

### C16H25N3O2

| isomer | relative enthalpy (kJ/mol) |
| --- | --- |
| C#CN1CCC[C@@H]1C#CCO[C@]1(OC)NC[C@@H](C)C[C@@H]1N | 0.0 |
| C#CN1CCC[C@@H]1C#CCO[C@@]1(OC)NC[C@@H](C)C[C@H]1N | 8.4 |
| C#CN1CCC[C@@H]1C#CCO[C@@]1(OC)NC[C@H](C)C[C@H]1N | 9.8 |
| C#CN1CCC[C@@H]1C#CCO[C@@]1(OC)NC[C@H](C)C[C@@H]1N | 13.6 |

### C6H10OS

| isomer | relative enthalpy (kJ/mol) |
| --- | --- |
| CS/C=C(\C)C(C)=O | 0.0 |
| CC(=O)C/C(C)=C\S | 2.9 |
| CC#C[C@@H](O)CSC | 137.3 |

### C10H19N3O3

| isomer | relative enthalpy (kJ/mol) |
| --- | --- |
| N[C@@]1(CO[C@H]2CCCN2)CCN[C@H]1C(=O)O | 0.0 |
| N[C@@]1(CO[C@@H]2CCCN2)CCN[C@H]1C(=O)O | 2.7 |
| N[C@@]1(CO[C@@H]2CCCN2)CCN[C@@H]1C(=O)O | 3.8 |
| N[C@@]1(CO[C@H]2CCCN2)CCN[C@@H]1C(=O)O | 5.4 |